A relaxed molecule, computed positions (Å). Atoms in no particular order

atom x y z
H1 -0.17 -1.11 1.19
H2 1.17 -0.09 -1.36
C3 -0.07 1.19 -0.17
C4 0.61 -1.18 0.41
H5 -1.08 1.80 -2.00
H6 -2.14 0.62 0.21
C7 -0.57 2.27 -1.16
H8 -0.15 -4.00 -1.27
H9 0.15 2.99 -1.53
C10 0.30 -0.18 -0.70
H11 -2.58 3.00 -0.41
H12 -1.17 3.51 0.54
H13 0.73 1.61 0.44
O14 1.14 -3.69 0.73
C15 -1.41 1.34 0.59
C16 1.90 -0.89 1.11
H17 2.48 -0.02 0.74
B18 0.55 -2.72 -0.01
H19 1.62 -3.31 1.48
H20 -1.40 1.30 1.68
O21 2.35 -1.55 2.03
H22 -0.51 -0.56 -1.31
C23 -1.58 2.72 -0.08
O24 -0.15 -3.05 -1.13

SMILES: O=C[C@@H](CC1CCC1)B(O)O